Bond dissociation enthalpies (calculated, gas phase, 298.15 K, some bonds left out, from a machine-learned potential, ±0.019 eV):

C=C[N+](=O)[O-]

bond: radicals formed | bond dissociation enthalpy (eV)
- C-H: [CH]=C[N+](=O)[O-] + hydrogen atom, [H] | 4.939
- C-H: C=[C][N+](=O)[O-] + hydrogen atom, [H] | 5.063
- C-N: vinyl radical, [CH]=C + O=[N+][O-] | 3.069

C=C[Si](C)(C)C

- C-Si: vinyl radical, [CH]=C + C[Si](C)C | 4.369
- C-Si: C=C[Si](C)C + methyl radical, [CH3] | 3.953
- C-H: [CH]=C[Si](C)(C)C + hydrogen atom, [H] | 4.640
- C-H: C=[C][Si](C)(C)C + hydrogen atom, [H] | 4.408

C=Cc1ccc(F)cc1

- C-C: vinyl radical, [CH]=C + Fc1cc[c]cc1 | 5.053
- C-F: C=Cc1cc[c]cc1 + fluorine atom, [F] | 5.494
- C-H: [CH]=Cc1ccc(F)cc1 + hydrogen atom, [H] | 4.809
- C-H: C=[C]c1ccc(F)cc1 + hydrogen atom, [H] | 4.498
- C-H: C=Cc1[c]cc(F)cc1 + hydrogen atom, [H] | 4.876
- C-H: C=Cc1c[c]c(F)cc1 + hydrogen atom, [H] | 4.989

styrene, C=Cc1ccccc1

- C-C: vinyl radical, [CH]=C + phenyl radical, [c]1ccccc1 | 5.017
- C-H: [CH]=Cc1ccccc1 + hydrogen atom, [H] | 4.810
- C-H: C=[C]c1ccccc1 + hydrogen atom, [H] | 4.477
- C-H: C=Cc1[c]cccc1 + hydrogen atom, [H] | 4.862
- C-H: C=Cc1c[c]ccc1 + hydrogen atom, [H] | 4.881
- C-H: C=Cc1cc[c]cc1 + hydrogen atom, [H] | 4.899